Relaxed molecules: computed positions (Å); atoms in no particular order

23
C8H11F3O
H 2.338 1.166 0.078
C 2.370 1.660 -2.373
H -0.942 -2.775 0.836
H -2.749 0.477 0.174
C -1.049 -2.135 1.712
H -0.487 1.418 -0.991
C -1.289 -0.693 1.288
O 1.831 0.564 -1.835
C -0.129 -0.153 0.528
C -2.567 -0.559 0.461
C 0.101 1.213 -0.097
F 1.606 2.750 -2.205
F 3.568 1.958 -1.851
H 1.573 -1.583 0.275
C 1.516 0.667 -0.434
H -2.492 -1.155 -0.449
H -1.404 -0.074 2.184
H -3.428 -0.911 1.029
H -1.887 -2.508 2.300
C 1.069 -0.636 0.157
H -0.145 -2.227 2.312
F 2.527 1.462 -3.670
H 0.069 2.075 0.569

SMILES: CC(C)C1=C[C@@H](OC(F)(F)F)C1

---

22
C8H11FO2
O -0.274 -0.051 -1.398
H -0.705 0.463 -3.892
H 0.619 -0.688 -3.791
F -2.500 0.689 0.221
C 0.537 0.691 -2.177
H 1.700 -0.959 2.628
C -0.309 -0.258 2.785
H 1.495 0.737 2.265
H -2.409 -0.254 2.608
C -1.454 -0.249 2.101
C 0.942 -0.576 0.643
H -0.343 -0.262 3.868
O 1.310 1.509 -1.747
H -0.055 1.275 0.167
H 0.750 -1.643 0.507
C 1.040 -0.248 2.129
H -1.811 -1.184 0.193
C -1.513 -0.217 0.606
C 0.343 0.351 -3.624
H 0.962 1.002 -4.232
C -0.193 0.205 0.011
H 1.870 -0.333 0.129

SMILES: CC(=O)O[C@@H]1CCC=C[C@H]1F